**Proton affinities of O=CN1CCOC(C(F)(F)F)C1 (computed, gas phase, 298.15 K, from a machine-learned potential, ±0.5 kcal/mol)**

ion formed: atom | proton affinity (kcal/mol)
[OH+]=CN1CCOC(C(F)(F)F)C1: O | 205.6
O=CN1CC[OH+]C(C(F)(F)F)C1: O | 178.2